**Conformers (calculated, isolated molecules, atoms numbered as in the SMILES, hydrogens last, from a machine-learned potential, ±0.4 kJ/mol)**

CSc1c(NN)cccc1B(O)O[C@@H](N)C(C)=O

conformer: shape | relative energy (kJ/mol)
1: C1-S2-C3-C4 85°; C3-C4-N5-N6 158°; C4-N5-N6-H23 -35°; C9-C10-B11-O12 34°; C10-B11-O12-H28 -160°; hydrogen bond O12-H···N15 1.94 Å | 0.00
2: C1-S2-C3-C4 81°; C3-C4-N5-N6 159°; C4-N5-N6-H23 150°; C9-C10-B11-O12 71°; C10-B11-O12-H28 169°; hydrogen bond O12-H···N15 1.97 Å | 5.31
3: C1-S2-C3-C4 115°; C3-C4-N5-N6 59°; C4-N5-N6-H23 -146°; C9-C10-B11-O12 161°; C10-B11-O12-H28 6° | 21.87
4: C1-S2-C3-C4 55°; C3-C4-N5-N6 61°; C4-N5-N6-H23 32°; C9-C10-B11-O12 74°; C10-B11-O12-H28 3° | 22.24
5: C1-S2-C3-C4 82°; C3-C4-N5-N6 70°; C4-N5-N6-H23 96°; C9-C10-B11-O12 69°; C10-B11-O12-H28 -168°; hydrogen bond O12-H···O18 1.94 Å | 34.72

N#Cc1ccc([C@@](N)(O)CCCl)cc1

1: C5-C6-C7-N8 49°; C6-C7-N8-H17 177°; C6-C7-O9-H19 84°; C6-C7-C10-C11 -49°; C7-C10-C11-Cl12 -67° | 0.00
2: C5-C6-C7-N8 40°; C6-C7-N8-H17 173°; C6-C7-O9-H19 169°; C6-C7-C10-C11 161°; C7-C10-C11-Cl12 60° | 0.03
3: C5-C6-C7-N8 -161°; C6-C7-N8-H17 58°; C6-C7-O9-H19 -57°; C6-C7-C10-C11 60°; C7-C10-C11-Cl12 179° | 2.51
4: C5-C6-C7-N8 -157°; C6-C7-N8-H17 65°; C6-C7-O9-H19 171°; C6-C7-C10-C11 61°; C7-C10-C11-Cl12 178° | 4.63
5: C5-C6-C7-N8 41°; C6-C7-N8-H17 -174°; C6-C7-O9-H19 -169°; C6-C7-C10-C11 -150°; C7-C10-C11-Cl12 -59° | 4.91

C1CC[C@@H]2NCCC[C@H]2CNC1

1: C3 on C4 equatorial; C10 on C9 equatorial | 0.00
2: C3 on C4 equatorial; C10 on C9 equatorial | 4.29
3: C3 on C4 equatorial; C10 on C9 equatorial | 7.51
4: C3 on C4 equatorial; C10 on C9 equatorial | 12.81
5: differs in other angles | 13.59

FBCc1ccc(C(F)(F)F)cc1

1: F1-B2-C3-C4 -1°; B2-C3-C4-C5 89°; C6-C7-C8-F9 152° | 0.00
2: F1-B2-C3-C4 118°; B2-C3-C4-C5 88°; C6-C7-C8-F9 32° | 0.22

CC(C)(C)[C@@H](N)[C@@]1(O)CC[C@@H]([N+](=O)[O-])[C@@H]([N+](=O)[O-])N1

1: C1-C2-C5-N6 -172°; C2-C5-N6-H30 46°; C2-C5-C7-O8 -174°; C5-C7-O8-H32 31°; C10-C11-N12-O13 -33°; C5 on C7 equatorial; O8 on C7 axial; N12 on C11 axial; N16 on C15 equatorial; hydrogen bond O8-H···N6 1.91 Å | 0.00
2: C1-C2-C5-N6 -50°; C2-C5-N6-H30 -74°; C2-C5-C7-O8 -173°; C5-C7-O8-H32 31°; C10-C11-N12-O13 153°; hydrogen bond O8-H···N6 1.91 Å | 9.20
3: C1-C2-C5-N6 -71°; C2-C5-N6-H30 174°; C2-C5-C7-O8 38°; C5-C7-O8-H32 -76°; C10-C11-N12-O13 167°; hydrogen bond N19-H···N6 2.12 Å | 14.38
4: C1-C2-C5-N6 71°; C2-C5-N6-H30 -178°; C2-C5-C7-O8 -175°; C5-C7-O8-H32 -67°; C10-C11-N12-O13 -64°; C5 on C7 equatorial; O8 on C7 axial; N12 on C11 axial; N16 on C15 equatorial | 16.07
5: C1-C2-C5-N6 -76°; C2-C5-N6-H30 173°; C2-C5-C7-O8 -74°; C5-C7-O8-H32 -48°; C10-C11-N12-O13 -62°; C5 on C7 equatorial; O8 on C7 axial; N12 on C11 axial; N16 on C15 equatorial; hydrogen bond N19-H···O14 2.30 Å | 16.27

CC(C)(C)[C@@H](N)[C@@]1(O)CC[C@H]([N+](=O)[O-])[C@@H]([N+](=O)[O-])N1

1: C1-C2-C5-N6 69°; C2-C5-N6-H30 45°; C2-C5-C7-O8 -174°; C5-C7-O8-H32 32°; C10-C11-N12-O13 81°; C5 on C7 equatorial; O8 on C7 axial; N12 on C11 equatorial; N16 on C15 equatorial; hydrogen bond O8-H···N6 1.91 Å | 0.00
2: C1-C2-C5-N6 170°; C2-C5-N6-H30 -72°; C2-C5-C7-O8 175°; C5-C7-O8-H32 41°; C10-C11-N12-O13 -94°; C5 on C7 equatorial; O8 on C7 axial; N12 on C11 equatorial; N16 on C15 equatorial; hydrogen bond O8-H···N6 2.02 Å | 1.13
3: C1-C2-C5-N6 -70°; C2-C5-N6-H30 -171°; C2-C5-C7-O8 -75°; C5-C7-O8-H32 -31°; C10-C11-N12-O13 108°; C5 on C7 equatorial; O8 on C7 axial; N12 on C11 equatorial; N16 on C15 equatorial; hydrogen bond O8-H···N6 2.01 Å | 4.77